Computed bonds broken and formed (gas phase, 298.15 K, bond dissociation enthalpies in kJ/mol, ±2 kJ/mol)

C=C(C)CC(=O)C(=O)CC(F)(F)F + hydrogen bromide, Br → O=C(CBr)C(=O)CC(F)(F)F + propene, C=CC
Broken: C-C in C=C(C)CC(=O)C(=O)CC(F)(F)F 383, Br-H in hydrogen bromide, Br 365
Formed: C-Br in O=C(CBr)C(=O)CC(F)(F)F 250, C-H in propene, C=CC 450
ΔH = 748 - 700 = 48 kJ/mol

NCCC=Cc1cccc(CN)c1 + chlorine, ClCl → NCCC=Cc1cccc(CN)c1Cl + hydrogen chloride, Cl
Broken: C-H in NCCC=Cc1cccc(CN)c1 466, Cl-Cl in chlorine, ClCl 242
Formed: C-Cl in NCCC=Cc1cccc(CN)c1Cl 398, H-Cl in hydrogen chloride, Cl 431
ΔH = 708 - 829 = -121 kJ/mol

NCc1ncc(Br)cn1 + chloromethane, CCl → CCc1ncc(Br)cn1 + NCl
Broken: C-N in NCc1ncc(Br)cn1 317, C-Cl in chloromethane, CCl 350
Formed: C-C in CCc1ncc(Br)cn1 335, N-Cl in NCl 256
ΔH = 667 - 591 = 76 kJ/mol

NCCOC(=O)CC(F)(F)F + chloromethane, CCl → CC(F)(F)F + NCCOC(=O)CCl
Broken: C-C in NCCOC(=O)CC(F)(F)F 392, C-Cl in chloromethane, CCl 350
Formed: C-C in CC(F)(F)F 430, C-Cl in NCCOC(=O)CCl 319
ΔH = 742 - 749 = -7 kJ/mol